## Tautomeric equilibria (computed, isolated molecules, 298.15 K, ±0.8 kcal/mol)

tautomer A,tautomer B,ΔH (A to B) (kcal/mol),ΔG (A to B) (kcal/mol)
N=c1ccc2ccc(C=O)cc2[nH]1,Nc1ccc2ccc(C=O)cc2n1,-10.0,-9.9
N=c1ccc2ccc(CO)[nH]c-2c1,Nc1ccc2ccc(CO)nc2c1,-26.9,-26.6
N=c1ccc2ccc(Cc3ccccc3)cc2[nH]1,Nc1ccc2ccc(Cc3ccccc3)cc2n1,-9.3,-9.2
Nc1ccc2c(c1)NC(=Cc1ccccc1)C=C2,Nc1ccc2ccc(Cc3ccccc3)nc2c1,-10.7,-10.4
N=c1ccc2ccc(Cc3ccccc3)[nH]c-2c1,Nc1ccc2ccc(Cc3ccccc3)nc2c1,-24.0,-24.0
N=C1C=CC2=CCC(Cc3ccccc3)=NC2=C1,Nc1ccc2ccc(Cc3ccccc3)nc2c1,-33.2,-32.9
Nc1ccc2c(c1)=NC(=Cc1ccccc1)CC=2,Nc1ccc2ccc(Cc3ccccc3)nc2c1,-36.4,-36.0
N=c1ccc2ccc(Cl)cc2[nH]1,Nc1ccc2ccc(Cl)cc2n1,-9.5,-9.4
N=c1ccc2ccc(Cl)[nH]c-2c1,Nc1ccc2ccc(Cl)nc2c1,-28.4,-28.3